Bond strengths, computed (gas phase, 298.15 K, some bonds left out, from a machine-learned potential, ±0.02 eV)

**C=C(C)COC(=O)OCCl**

bond: radicals formed; bond dissociation enthalpy (eV)
- C-C: C=[C]COC(=O)OCCl + [CH3]; 4.413
- C-C: C=[C]C + [CH2]OC(=O)OCCl; 4.283
- C-O: [CH2]C(=C)C + [O]C(=O)OCCl; 3.373
- C-O: C=C(C)C[O] + O=[C]OCCl; 4.470
- C-O: C=C(C)CO[C]=O + [O]CCl; 4.270
- C-O: C=C(C)COC([O])=O + [CH2]Cl; 3.748
- C-Cl: [CH2]OC(=O)OCC(=C)C + [Cl]; 3.592
- C-H: [CH]=C(C)COC(=O)OCCl + [H]; 4.880
- C-H: [CH2]C(=C)COC(=O)OCCl + [H]; 3.878
- C-H: C=C(C)[CH]OC(=O)OCCl + [H]; 3.720
- C-H: C=C(C)COC(=O)O[CH]Cl + [H]; 4.298

**CNCSCOc1conn1**

- C-N: [CH3] + [NH]CSCOc1conn1; 3.641
- C-N: C[NH] + [CH2]SCOc1conn1; 3.420
- C-S: [CH2]NC + [S]COc1conn1; 3.004
- C-S: CNC[S] + [CH2]Oc1conn1; 3.212
- C-O: CNCSC[O] + [c]1conn1; 4.548
- C-H: [CH2]NCSCOc1conn1 + [H]; 4.028
- N-H: C[N]CSCOc1conn1 + [H]; 4.164
- C-H: CN[CH]SCOc1conn1 + [H]; 3.901
- C-H: CNCS[CH]Oc1conn1 + [H]; 4.129

**O=S(=O)(CC1CC1)NCC(F)(F)F**

- C-S: O=[S](=O)NCC(F)(F)F + [CH2]C1CC1; 3.163
- C-C: [CH2]S(=O)(=O)NCC(F)(F)F + [CH]1CC1; 4.398
- N-S: O=[S](=O)CC1CC1 + [NH]CC(F)(F)F; 3.220
- C-N: [NH]S(=O)(=O)CC1CC1 + [CH2]C(F)(F)F; 3.850
- C-C: [CH2]NS(=O)(=O)CC1CC1 + F[C](F)F; 4.091
- C-F: O=S(=O)(CC1CC1)NC[C](F)F + [F]; 5.533
- C-H: O=S(=O)([CH]C1CC1)NCC(F)(F)F + [H]; 4.204
- C-H: O=S(=O)(C[C]1CC1)NCC(F)(F)F + [H]; 4.645
- C-H: O=S(=O)(CC1[CH]C1)NCC(F)(F)F + [H]; 4.737
- N-H: O=S(=O)(CC1CC1)[N]CC(F)(F)F + [H]; 4.392
- C-H: O=S(=O)(CC1CC1)N[CH]C(F)(F)F + [H]; 4.126

**C=C(C)C=CC1CC1C(F)(F)F**

- C-C: C=[C]C=CC1CC1C(F)(F)F + [CH3]; 3.945
- C-C: C=[C]C + [CH]=CC1CC1C(F)(F)F; 4.944
- C-C: [CH]=CC(=C)C + FC(F)(F)C1[CH]C1; 4.828
- C-C: C=C(C)C=CC1[CH]C1 + F[C](F)F; 4.738
- C-F: C=C(C)C=CC1CC1[C](F)F + [F]; 5.490
- C-H: [CH]=C(C)C=CC1CC1C(F)(F)F + [H]; 4.898
- C-H: [CH2]C(=C)C=CC1CC1C(F)(F)F + [H]; 3.942
- C-H: C=C(C)[C]=CC1CC1C(F)(F)F + [H]; 4.483
- C-H: C=C(C)C=[C]C1CC1C(F)(F)F + [H]; 4.676
- C-H: C=C(C)C=C[C]1CC1C(F)(F)F + [H]; 3.953
- C-H: C=C(C)C=CC1[CH]C1C(F)(F)F + [H]; 4.763
- C-H: C=C(C)C=CC1C[C]1C(F)(F)F + [H]; 4.739